**Calculated bond strengths (gas phase, 298.15 K, some bonds left out, from a machine-learned potential, ±0.6 kcal/mol)**

CC(=O)NN1CCC(Br)CC1

| bond | radicals formed | bond dissociation enthalpy (kcal/mol) |
| --- | --- | --- |
| C-C | [CH3] + O=[C]NN1CCC(Br)CC1 | 87.4 |
| C-N | C[C]=O + [NH]N1CCC(Br)CC1 | 76.1 |
| N-N | CC([NH])=O + BrC1CC[N]CC1 | 72.3 |
| C-Br | CC(=O)NN1CC[CH]CC1 + [Br] | 71.6 |
| C-H | [CH2]C(=O)NN1CCC(Br)CC1 + [H] | 98.3 |
| N-H | CC(=O)[N]N1CCC(Br)CC1 + [H] | 85.0 |
| C-H | CC(=O)NN1[CH]CC(Br)CC1 + [H] | 94.0 |
| C-H | CC(=O)NN1CC[C](Br)CC1 + [H] | 98.6 |

CC(=O)NN1CCC(C#N)CC1

| bond | radicals formed | bond dissociation enthalpy (kcal/mol) |
| --- | --- | --- |
| C-C | [CH3] + N#CC1CCN(N[C]=O)CC1 | 87.4 |
| C-N | C[C]=O + N#CC1CCN([NH])CC1 | 76.4 |
| N-N | CC([NH])=O + N#CC1CC[N]CC1 | 72.3 |
| C-C | CC(=O)NN1CC[CH]CC1 + [C]#N | 119.7 |
| C-H | [CH2]C(=O)NN1CCC(C#N)CC1 + [H] | 98.7 |
| N-H | CC(=O)[N]N1CCC(C#N)CC1 + [H] | 84.7 |
| C-H | CC(=O)NN1[CH]CC(C#N)CC1 + [H] | 94.1 |
| C-H | CC(=O)NN1C[CH]C(C#N)CC1 + [H] | 101.7 |
| C-H | CC(=O)NN1CC[C](C#N)CC1 + [H] | 91.3 |

CC(=O)NN1CCC(C(=O)O)CC1

| bond | radicals formed | bond dissociation enthalpy (kcal/mol) |
| --- | --- | --- |
| C-C | [CH3] + O=[C]NN1CCC(C(=O)O)CC1 | 87.4 |
| C-N | C[C]=O + [NH]N1CCC(C(=O)O)CC1 | 76.1 |
| N-N | CC([NH])=O + O=C(O)C1CC[N]CC1 | 72.7 |
| C-C | CC(=O)NN1CC[CH]CC1 + O=[C]O | 91.7 |
| C-O | CC(=O)NN1CCC([C]=O)CC1 + [OH] | 109.6 |
| C-H | [CH2]C(=O)NN1CCC(C(=O)O)CC1 + [H] | 98.3 |
| N-H | CC(=O)[N]N1CCC(C(=O)O)CC1 + [H] | 84.7 |
| C-H | CC(=O)NN1[CH]CC(C(=O)O)CC1 + [H] | 93.9 |
| C-H | CC(=O)NN1C[CH]C(C(=O)O)CC1 + [H] | 101.0 |
| C-H | CC(=O)NN1CC[C](C(=O)O)CC1 + [H] | 91.4 |
| O-H | CC(=O)NN1CCC(C([O])=O)CC1 + [H] | 109.6 |

CC(=O)NN1CCC(C(C)=O)CC1

| bond | radicals formed | bond dissociation enthalpy (kcal/mol) |
| --- | --- | --- |
| C-C | [CH3] + CC(=O)C1CCN(N[C]=O)CC1 | 87.3 |
| C-N | C[C]=O + CC(=O)C1CCN([NH])CC1 | 76.0 |
| N-N | CC([NH])=O + CC(=O)C1CC[N]CC1 | 72.7 |
| C-C | CC(=O)NN1CC[CH]CC1 + C[C]=O | 82.2 |
| C-C | CC(=O)NN1CCC([C]=O)CC1 + [CH3] | 84.5 |
| C-H | [CH2]C(=O)NN1CCC(C(C)=O)CC1 + [H] | 98.3 |
| N-H | CC(=O)[N]N1CCC(C(C)=O)CC1 + [H] | 84.6 |
| C-H | CC(=O)NN1[CH]CC(C(C)=O)CC1 + [H] | 93.6 |
| C-H | CC(=O)NN1C[CH]C(C(C)=O)CC1 + [H] | 101.2 |
| C-H | CC(=O)NN1CC[C](C(C)=O)CC1 + [H] | 89.4 |
| C-H | [CH2]C(=O)C1CCN(NC(C)=O)CC1 + [H] | 96.4 |

CC(=O)NN1CCC(C(C)C)CC1

| bond | radicals formed | bond dissociation enthalpy (kcal/mol) |
| --- | --- | --- |
| C-C | [CH3] + CC(C)C1CCN(N[C]=O)CC1 | 87.9 |
| C-N | C[C]=O + CC(C)C1CCN([NH])CC1 | 76.3 |
| N-N | CC([NH])=O + CC(C)C1CC[N]CC1 | 72.7 |
| C-C | CC(=O)NN1CC[CH]CC1 + C[CH]C | 86.4 |
| C-C | C[CH]C1CCN(NC(C)=O)CC1 + [CH3] | 87.4 |
| C-H | [CH2]C(=O)NN1CCC(C(C)C)CC1 + [H] | 98.2 |
| N-H | CC(=O)[N]N1CCC(C(C)C)CC1 + [H] | 84.5 |
| C-H | CC(=O)NN1[CH]CC(C(C)C)CC1 + [H] | 93.7 |
| C-H | CC(=O)NN1C[CH]C(C(C)C)CC1 + [H] | 100.1 |
| C-H | CC(=O)NN1CC[C](C(C)C)CC1 + [H] | 97.5 |
| C-H | C[C](C)C1CCN(NC(C)=O)CC1 + [H] | 96.8 |
| C-H | [CH2]C(C)C1CCN(NC(C)=O)CC1 + [H] | 101.6 |

CC(=O)NN1CCC(C2CC2)CC1

| bond | radicals formed | bond dissociation enthalpy (kcal/mol) |
| --- | --- | --- |
| C-C | [CH3] + O=[C]NN1CCC(C2CC2)CC1 | 87.5 |
| C-N | C[C]=O + [NH]N1CCC(C2CC2)CC1 | 76.2 |
| N-N | CC([NH])=O + C1CC(C2CC2)CC[N]1 | 72.8 |
| C-C | CC(=O)NN1CC[CH]CC1 + [CH]1CC1 | 98.8 |
| C-H | [CH2]C(=O)NN1CCC(C2CC2)CC1 + [H] | 99.5 |
| N-H | CC(=O)[N]N1CCC(C2CC2)CC1 + [H] | 84.4 |
| C-H | CC(=O)NN1[CH]CC(C2CC2)CC1 + [H] | 93.8 |
| C-H | CC(=O)NN1C[CH]C(C2CC2)CC1 + [H] | 100.6 |
| C-H | CC(=O)NN1CC[C](C2CC2)CC1 + [H] | 97.9 |
| C-H | CC(=O)NN1CCC([C]2CC2)CC1 + [H] | 106.7 |
| C-H | CC(=O)NN1CCC(C2[CH]C2)CC1 + [H] | 108.9 |

CC(=O)NN1CCC(CO)CC1

| bond | radicals formed | bond dissociation enthalpy (kcal/mol) |
| --- | --- | --- |
| C-C | [CH3] + O=[C]NN1CCC(CO)CC1 | 89.5 |
| C-N | C[C]=O + [NH]N1CCC(CO)CC1 | 74.0 |
| N-N | CC([NH])=O + OCC1CC[N]CC1 | 70.8 |
| C-C | CC(=O)NN1CC[CH]CC1 + [CH2]O | 84.4 |
| C-O | [CH2]C1CCN(NC(C)=O)CC1 + [OH] | 92.4 |
| C-H | [CH2]C(=O)NN1CCC(CO)CC1 + [H] | 96.2 |
| N-H | CC(=O)[N]N1CCC(CO)CC1 + [H] | 83.1 |
| C-H | CC(=O)NN1[CH]CC(CO)CC1 + [H] | 93.2 |
| C-H | CC(=O)NN1C[CH]C(CO)CC1 + [H] | 98.7 |
| C-H | CC(=O)NN1CC[C](CO)CC1 + [H] | 96.9 |
| C-H | CC(=O)NN1CCC([CH]O)CC1 + [H] | 97.0 |
| O-H | CC(=O)NN1CCC(C[O])CC1 + [H] | 102.9 |

CC(=O)NN1CCC(Cc2ccccc2)CC1

| bond | radicals formed | bond dissociation enthalpy (kcal/mol) |
| --- | --- | --- |
| C-C | [CH3] + O=[C]NN1CCC(Cc2ccccc2)CC1 | 87.5 |
| C-N | C[C]=O + [NH]N1CCC(Cc2ccccc2)CC1 | 76.2 |
| N-N | CC([NH])=O + c1ccc(CC2CC[N]CC2)cc1 | 72.8 |
| C-C | CC(=O)NN1CC[CH]CC1 + [CH2]c1ccccc1 | 78.0 |
| C-C | [CH2]C1CCN(NC(C)=O)CC1 + [c]1ccccc1 | 103.7 |
| C-H | [CH2]C(=O)NN1CCC(Cc2ccccc2)CC1 + [H] | 99.6 |
| N-H | CC(=O)[N]N1CCC(Cc2ccccc2)CC1 + [H] | 85.5 |
| C-H | CC(=O)NN1[CH]CC(Cc2ccccc2)CC1 + [H] | 94.0 |
| C-H | CC(=O)NN1C[CH]C(Cc2ccccc2)CC1 + [H] | 100.6 |
| C-H | CC(=O)NN1CC[C](Cc2ccccc2)CC1 + [H] | 98.0 |
| C-H | CC(=O)NN1CCC([CH]c2ccccc2)CC1 + [H] | 89.5 |
| C-H | CC(=O)NN1CCC(Cc2[c]cccc2)CC1 + [H] | 112.4 |
| C-H | CC(=O)NN1CCC(Cc2c[c]ccc2)CC1 + [H] | 112.5 |
| C-H | CC(=O)NN1CCC(Cc2cc[c]cc2)CC1 + [H] | 113.0 |